Calculated electron affinities of radicals (gas phase, 298.15 K, from a machine-learned potential, ±3 kJ/mol):

| radical | anion | electron affinity (kJ/mol) |
| --- | --- | --- |
| [CH2]C(=O)Nc1cc(C(C)C)nc([N+](=O)[O-])n1 | [CH2-]C(=O)Nc1cc(C(C)C)nc([N+](=O)[O-])n1 | 265.4 |
| CC(=O)[N]c1cc(C(C)C)nc([N+](=O)[O-])n1 | CC(=O)[N-]c1cc(C(C)C)nc([N+](=O)[O-])n1 | 385.6 |